Calculated geometry (gas phase, Å, at the energy minimum)

40
C13H18N6O3
C -3.94 -0.29 0.60
H -2.92 3.41 1.79
C 0.49 -0.88 -1.01
O -3.59 -2.15 -0.87
N 2.81 -1.06 -1.81
O 7.26 0.62 1.04
N 0.09 -3.17 -2.49
N -1.78 -0.85 -0.33
H 5.28 -0.61 -2.02
O 2.75 0.82 -0.52
H -4.49 -0.68 2.69
H 8.04 0.06 1.15
C -0.92 -2.63 -1.82
H -1.25 2.89 2.08
C -2.10 2.80 1.40
C 5.59 0.71 -0.39
H -4.98 -0.52 0.38
C -3.11 -1.20 -0.28
C 1.49 -1.51 -1.74
H -1.86 -3.13 -1.90
C 4.82 0.27 -1.59
H 4.83 1.07 -2.34
C 3.36 0.05 -1.24
H 5.23 1.53 0.22
H -3.61 1.46 3.05
H 0.70 0.01 -0.44
H -1.55 -0.02 0.21
C -0.76 -1.46 -1.05
H -3.36 1.44 -0.64
C -2.90 0.80 2.53
H -4.47 1.81 0.69
N 1.30 -2.62 -2.46
C -3.62 1.20 0.39
H 3.39 -1.65 -2.38
C -3.59 -0.50 2.10
N 6.66 0.08 -0.10
H -2.04 0.64 3.18
H -2.94 -1.36 2.23
N -2.47 1.41 1.27
H -1.80 3.20 0.43
SMILES: CN1CC[C@H](C(=O)Nc2cnnc(NC(=O)C/C=N/O)c2)C1

40
C13H18N6O3
H -2.41 -1.65 4.07
H 0.02 -3.24 1.90
H 1.95 3.21 1.62
H -1.15 -1.49 -4.83
C 0.62 1.22 3.08
H -2.09 0.54 4.85
O 1.22 2.20 3.47
H 0.27 0.51 5.02
C -0.52 -0.96 -5.52
C 0.39 0.19 -3.50
H 1.46 1.92 -3.69
C 1.21 1.69 -1.70
C -0.08 0.26 4.02
N 2.15 3.34 -0.41
H -0.03 0.01 1.60
H 0.28 1.02 -5.49
H -1.71 -3.05 1.59
H -1.89 1.20 3.24
N 0.49 0.87 1.75
C -2.05 -0.97 3.28
N -0.67 -1.25 -6.75
C 0.98 1.54 0.64
N 1.03 1.29 -3.03
C -0.92 -2.90 2.33
C -1.62 0.37 3.88
H -1.15 -3.53 3.20
H 0.00 -0.81 -8.44
O -0.18 -0.63 -2.79
H 0.06 -1.84 4.57
C 0.71 0.99 -0.61
H 0.15 0.08 -0.74
N -0.83 -1.50 2.68
C 0.45 0.05 -5.01
C 0.19 -1.21 3.68
N 1.91 2.82 -1.61
H 1.19 -1.39 3.28
O 0.21 -0.50 -7.55
C 1.71 2.73 0.68
H 1.47 -0.24 -5.28
H -2.84 -0.88 2.53
SMILES: CN1CC[C@H](C(=O)Nc2cnnc(NC(=O)C/C=N\O)c2)C1

23
C10H9FO3
C 2.18 -0.17 -1.95
H 3.94 -1.40 -2.03
H 0.38 0.94 -1.63
H -2.58 2.20 1.38
C 0.89 -0.29 0.07
C 2.89 -1.60 -0.16
H -0.60 1.86 0.02
H 1.63 -1.60 1.59
C -2.97 0.11 1.61
O -3.59 -0.33 2.52
C 3.09 -1.09 -1.44
O -3.04 -0.35 0.34
F -1.38 1.46 2.80
H 3.59 -2.32 0.25
C -2.10 0.34 -0.51
H 2.32 0.23 -2.94
C -2.00 1.29 1.61
H -1.65 -0.40 -1.16
H -2.63 1.09 -1.10
C 1.80 -1.21 0.59
O -0.15 0.04 0.90
C -1.09 0.98 0.44
C 1.07 0.23 -1.20
SMILES: O=C1OC[C@H](Oc2ccccc2)[C@@H]1F

21
C6H9BO5
H 0.88 -2.75 2.35
C 1.60 0.77 0.54
H -1.40 -0.32 2.91
H 2.52 0.46 1.04
C 0.44 0.50 1.46
H -2.30 1.55 -1.80
O -1.17 -0.93 -0.41
H 1.38 -1.09 -0.55
C -2.20 0.49 -2.05
O -0.88 -1.13 2.89
H 1.65 1.84 0.33
C 0.34 0.46 -1.61
C 1.50 -0.03 -0.78
H 2.40 0.12 -1.36
C -1.06 -0.08 -1.28
H -2.00 0.43 -3.12
H -3.11 -0.04 -1.79
O -0.37 1.38 1.74
O 1.12 -1.93 1.91
O 0.46 1.25 -2.52
B 0.21 -0.95 2.11
SMILES: CC(=O)C(=O)CCC(=O)B(O)O

33
C12H18N2O
H 1.19 -0.88 -2.75
H -1.62 -4.54 1.00
C 1.46 1.41 -0.25
H -1.21 -1.30 2.68
C 0.39 -2.84 1.19
H -0.21 -1.79 -0.94
C -1.35 -1.27 1.59
H 0.71 -2.71 2.23
N 0.78 -1.61 -0.85
H -2.39 -1.02 1.38
C -0.36 4.74 -0.36
C 0.07 1.43 -2.20
H -0.72 -0.47 1.19
C 0.99 0.77 -1.40
H -1.73 -3.74 2.58
H 1.40 3.16 0.98
H -1.08 3.22 -2.51
H 0.58 -3.88 0.92
N -1.01 -2.54 0.97
O 2.45 -1.70 0.70
C 1.02 2.68 0.08
C -1.86 -3.60 1.50
C 0.10 3.35 -0.72
C -0.37 2.71 -1.87
H 0.45 5.46 -0.47
H -2.90 -3.35 1.31
H -0.70 4.78 0.67
C 1.31 -1.98 0.33
H 2.18 0.89 0.38
H -1.18 5.06 -1.00
H -0.30 0.95 -3.09
H 2.50 -0.75 -1.56
C 1.43 -0.64 -1.71
SMILES: Cc1ccc(CNC(=O)CN(C)C)cc1

17
C5H7N3O2
C 1.00 0.99 0.06
C -0.06 -0.02 -0.04
N -0.07 -0.95 -0.99
H 2.58 2.83 -0.95
H 3.48 1.80 0.18
H -1.37 0.48 1.70
O 1.95 0.85 -0.87
C 2.99 1.83 -0.79
H 3.69 1.58 -1.58
C -1.16 -0.13 0.84
H -2.93 -2.76 1.08
N -3.07 -1.82 0.73
H -3.54 -1.28 1.44
O 1.00 1.86 0.90
H -1.46 -2.39 -1.35
C -1.86 -1.21 0.36
N -1.19 -1.66 -0.73
SMILES: COC(=O)c1cc(N)[nH]n1